Reaction enthalpies from bond strengths, computed (gas phase, 298.15 K, bond dissociation enthalpies in kJ/mol, from a machine-learned potential, ±3 kJ/mol):

CP(C)(=O)c1cccc(OC(F)(F)F)c1 + chloromethane (CCl) -> COC(F)(F)F + CP(C)(=O)c1cccc(Cl)c1; broken O-C in CP(C)(=O)c1cccc(OC(F)(F)F)c1 461.5, C-Cl in chloromethane (CCl) 349.7; formed O-C in COC(F)(F)F 406.9, C-Cl in CP(C)(=O)c1cccc(Cl)c1 404.6; ΔH 811.2 - 811.5 = -0.3 kJ/mol

CP(C)(=O)c1cccc([SiH3])c1 + chlorine (ClCl) -> CP(C)(=O)c1cc([SiH3])ccc1Cl + hydrogen chloride (Cl); broken C-H in CP(C)(=O)c1cccc([SiH3])c1 466.1, Cl-Cl in chlorine (ClCl) 242.0; formed C-Cl in CP(C)(=O)c1cc([SiH3])ccc1Cl 397.6, H-Cl in hydrogen chloride (Cl) 431.1; ΔH 708.1 - 828.7 = -120.6 kJ/mol